## Enthalpies of homolysis of CC(O)(O)c1ccco1 (computed, isolated molecules, 298.15 K, ±0.02 eV)

bond  radicals formed                           enthalpy of homolysis (eV)
C-H   CC(O)(O)c1[c]cco1 + hydrogen atom, [H]    5.240
C-H   CC(O)(O)c1cc[c]o1 + hydrogen atom, [H]    5.198
C-H   CC(O)(O)c1c[c]co1 + hydrogen atom, [H]    5.197
C-C   C[C](O)O + [c]1ccco1                      4.674
O-H   CC([O])(O)c1ccco1 + hydrogen atom, [H]    4.652
C-H   [CH2]C(O)(O)c1ccco1 + hydrogen atom, [H]  4.495
C-O   C[C](O)c1ccco1 + hydroxyl radical, [OH]   3.638
C-C   methyl radical, [CH3] + O[C](O)c1ccco1    3.388